Conformers (calculated, gas phase, atoms numbered as in the SMILES, hydrogens last, machine-learned potential, ±0.4 kJ/mol)

CC(=O)N1[C@@H](C)OC[C@@H](N)[C@@H]1O[C@H](C)C(=O)C[C@](O)(F)C(F)(F)F

{"conformer": "1", "shape": "C1-C2-N4-C5 6°; C8-C9-N10-H35 48°; C9-C11-O12-C13 161°; C11-O12-C13-C14 -105°; O12-C13-C15-O16 160°; hydrogen bond O19-H···O16 1.87 Å", "energy_above_the_lowest_kj_per_mol": 0.0}
{"conformer": "2", "shape": "C1-C2-N4-C5 -23°; C8-C9-N10-H35 -66°; C9-C11-O12-C13 -179°; C11-O12-C13-C14 -71°; O12-C13-C15-O16 144°; hydrogen bond O19-H···O16 1.87 Å", "energy_above_the_lowest_kj_per_mol": 8.2}
{"conformer": "3", "shape": "C1-C2-N4-C5 -4°; C8-C9-N10-H35 84°; C9-C11-O12-C13 172°; C11-O12-C13-C14 -86°; O12-C13-C15-O16 126°", "energy_above_the_lowest_kj_per_mol": 9.5}
{"conformer": "4", "shape": "C1-C2-N4-C5 166°; C8-C9-N10-H35 -177°; C9-C11-O12-C13 142°; C11-O12-C13-C14 -139°; O12-C13-C15-O16 89°; hydrogen bond O19-H···O16 1.89 Å", "energy_above_the_lowest_kj_per_mol": 14.5}
{"conformer": "5", "shape": "C1-C2-N4-C5 -6°; C8-C9-N10-H35 -179°; C9-C11-O12-C13 162°; C11-O12-C13-C14 -162°; O12-C13-C15-O16 24°", "energy_above_the_lowest_kj_per_mol": 17.3}

CC(=O)N1[C@@H](C)OC[C@H](N)[C@@H]1O[C@@H](C)C(=O)C[C@](O)(F)C(F)(F)F

{"conformer": "1", "shape": "C1-C2-N4-C5 173°; C8-C9-N10-H35 152°; C9-C11-O12-C13 84°; C11-O12-C13-C14 140°; O12-C13-C15-O16 157°; hydrogen bond O19-H···O16 1.80 Å", "energy_above_the_lowest_kj_per_mol": 0.0}
{"conformer": "2", "shape": "C1-C2-N4-C5 -10°; C8-C9-N10-H35 -81°; C9-C11-O12-C13 165°; C11-O12-C13-C14 161°; O12-C13-C15-O16 -69°; hydrogen bond O19-H···O3 1.76 Å", "energy_above_the_lowest_kj_per_mol": 1.4}
{"conformer": "3", "shape": "C1-C2-N4-C5 -8°; C8-C9-N10-H35 171°; C9-C11-O12-C13 137°; C11-O12-C13-C14 116°; O12-C13-C15-O16 131°; hydrogen bond O19-H···O16 1.86 Å", "energy_above_the_lowest_kj_per_mol": 2.1}
{"conformer": "4", "shape": "C1-C2-N4-C5 37°; C8-C9-N10-H35 -56°; C9-C11-O12-C13 127°; C11-O12-C13-C14 165°; O12-C13-C15-O16 -10°; hydrogen bond O19-H···O16 1.87 Å", "energy_above_the_lowest_kj_per_mol": 14.0}
{"conformer": "5", "shape": "C1-C2-N4-C5 29°; C8-C9-N10-H35 -74°; C9-C11-O12-C13 172°; C11-O12-C13-C14 171°; O12-C13-C15-O16 146°", "energy_above_the_lowest_kj_per_mol": 23.7}

CC(=O)N1[C@H](C)OC[C@@H](N)[C@@H]1O[C@@H](C)C(=O)C[C@](O)(F)C(F)(F)F

{"conformer": "1", "shape": "C1-C2-N4-C5 -11°; C8-C9-N10-H35 56°; C9-C11-O12-C13 173°; C11-O12-C13-C14 177°; O12-C13-C15-O16 -22°; hydrogen bond O19-H···O16 1.86 Å", "energy_above_the_lowest_kj_per_mol": 0.0}
{"conformer": "2", "shape": "C1-C2-N4-C5 -14°; C8-C9-N10-H35 176°; C9-C11-O12-C13 140°; C11-O12-C13-C14 166°; O12-C13-C15-O16 -6°; hydrogen bond O19-H···O16 1.83 Å", "energy_above_the_lowest_kj_per_mol": 20.2}
{"conformer": "3", "shape": "C1-C2-N4-C5 -14°; C8-C9-N10-H35 41°; C9-C11-O12-C13 172°; C11-O12-C13-C14 177°; O12-C13-C15-O16 -22°", "energy_above_the_lowest_kj_per_mol": 33.0}
{"conformer": "4", "shape": "C1-C2-N4-C5 -14°; C8-C9-N10-H35 175°; C9-C11-O12-C13 86°; C11-O12-C13-C14 117°; O12-C13-C15-O16 97°", "energy_above_the_lowest_kj_per_mol": 47.9}

CC(=O)N1[C@@H](/N=C/n2ccnn2)CC[C@@]1(C)[C@H](O)[C@H]1CCSC1

{"conformer": "1", "shape": "C1-C2-N4-C5 2°; N4-C5-N6-C7 -130°; N6-C7-N8-C9 -7°; C14-C15-C17-O18 -155°; C15-C17-O18-H39 -55°; hydrogen bond O18-H···O3 1.81 Å", "energy_above_the_lowest_kj_per_mol": 0.0}
{"conformer": "2", "shape": "C1-C2-N4-C5 12°; N4-C5-N6-C7 -138°; N6-C7-N8-C9 1°; C14-C15-C17-O18 60°; C15-C17-O18-H39 53°; hydrogen bond O18-H···N6 2.17 Å", "energy_above_the_lowest_kj_per_mol": 26.7}
{"conformer": "3", "shape": "C1-C2-N4-C5 11°; N4-C5-N6-C7 -133°; N6-C7-N8-C9 -2°; C14-C15-C17-O18 -71°; C15-C17-O18-H39 -73°", "energy_above_the_lowest_kj_per_mol": 31.0}
{"conformer": "4", "shape": "C1-C2-N4-C5 9°; N4-C5-N6-C7 -134°; N6-C7-N8-C9 -2°; C14-C15-C17-O18 -72°; C15-C17-O18-H39 172°", "energy_above_the_lowest_kj_per_mol": 34.5}

CC(=O)N1[C@@H](/N=C/n2ccnn2)CC[C@]1(C)[C@H](O)[C@@H]1CCSC1

{"conformer": "1", "shape": "C1-C2-N4-C5 13°; N4-C5-N6-C7 -137°; N6-C7-N8-C9 0°; C14-C15-C17-O18 161°; C15-C17-O18-H39 60°; hydrogen bond O18-H···O3 1.75 Å", "energy_above_the_lowest_kj_per_mol": 0.0}
{"conformer": "2", "shape": "C1-C2-N4-C5 -7°; N4-C5-N6-C7 -130°; N6-C7-N8-C9 1°; C14-C15-C17-O18 160°; C15-C17-O18-H39 49°; hydrogen bond O18-H···O3 1.78 Å", "energy_above_the_lowest_kj_per_mol": 0.4}
{"conformer": "3", "shape": "C1-C2-N4-C5 5°; N4-C5-N6-C7 -130°; N6-C7-N8-C9 0°; C14-C15-C17-O18 66°; C15-C17-O18-H39 83°", "energy_above_the_lowest_kj_per_mol": 9.2}
{"conformer": "4", "shape": "C1-C2-N4-C5 14°; N4-C5-N6-C7 -138°; N6-C7-N8-C9 1°; C14-C15-C17-O18 44°; C15-C17-O18-H39 153°", "energy_above_the_lowest_kj_per_mol": 12.6}
{"conformer": "5", "shape": "C1-C2-N4-C5 -172°; N4-C5-N6-C7 -109°; N6-C7-N8-C9 -3°; C14-C15-C17-O18 65°; C15-C17-O18-H39 77°", "energy_above_the_lowest_kj_per_mol": 14.2}

CC(=O)N1[C@@H]2CCC[C@@]21N

{"conformer": "1", "shape": "C1-C2-N4-C5 -157°; C8-C9-N10-H21 -65°", "energy_above_the_lowest_kj_per_mol": 0.0}
{"conformer": "2", "shape": "C1-C2-N4-C5 -150°; C8-C9-N10-H21 169°", "energy_above_the_lowest_kj_per_mol": 1.3}
{"conformer": "3", "shape": "C1-C2-N4-C5 -145°; C8-C9-N10-H21 -45°", "energy_above_the_lowest_kj_per_mol": 3.2}
{"conformer": "4", "shape": "C1-C2-N4-C5 -145°; C8-C9-N10-H21 71°", "energy_above_the_lowest_kj_per_mol": 3.4}
{"conformer": "5", "shape": "C1-C2-N4-C5 -152°; C8-C9-N10-H21 44°", "energy_above_the_lowest_kj_per_mol": 4.1}